**Molecules in contact (computed, isolated molecules, best geometry found, against the relaxed molecules far apart, machine-learned potential, ±0.4 kJ/mol)**

pair                                                 binding energy (kJ/mol)  closest contact
Nc1ccc[nH]1 with N-methylacetamide, CNC(C)=O         40.5                     H···O 1.88 Å
C#CC#CC with bromomethane, CBr                       13.8                     C···H 3.01 Å
CC[SiH2]C with N-methylacetamide, CNC(C)=O           20.7                     H···O 2.60 Å
CCCC(N)=S with N-methylacetamide, CNC(C)=O           43.6                     H···O 1.84 Å
benzene, c1ccccc1 with fluoroform, FC(F)F            17.0                     C···H 2.73 Å
BrC1=NOCC1 with N-methylacetamide, CNC(C)=O          36.6                     H···O 2.49 Å
N#C[C@@H]1O[C@@H]1[SiH3] with chloroform, ClC(Cl)Cl  22.1                     N···H 2.32 Å
BrC1CCCC1 with ethylene, C=C                         9.1                      H···H 2.65 Å
CP(C)CO[SiH3] with chlorobenzene, Clc1ccccc1         16.9                     H···H 2.59 Å
acetonitrile, CC#N with isobutane, CC(C)C            9.3                      H···H 2.68 Å
OCCS with tetrahydrofuran, C1CCOC1                   28.1                     H···O 1.83 Å
methoxide, C[O-] with toluene, Cc1ccccc1             65.3                     O···H 1.94 Å